## Calculated isomers (isolated molecules, 298.15 K)

### C8H6FNOS (±0.5 kcal/mol)

isomer,enthalpy above the lowest of these (kcal/mol)
C[C@]1(F)c2sccc2O[C@@H]1C#N,0.0
FCc1cc(-c2cccs2)no1,14.1
C#Cc1ncc(F)c(O)c1SC,21.3

### C6H6N2O2 (±0.5 kcal/mol)

isomer,enthalpy above the lowest of these (kcal/mol)
Cc1cnc(C(=O)O)nc1,0.0
COc1cnc(C=O)nc1,34.1

### C12H17N (±0.2 kcal/mol)

isomer,enthalpy above the lowest of these (kcal/mol)
CC(C)C/N=C/Cc1ccccc1,0.0
CC(C)C/N=C\Cc1ccccc1,4.1